## Isomers (calculated, gas phase, 298.15 K, from a machine-learned potential, ±1 kJ/mol)

### C11H9NO2

isomer: enthalpy above the lowest of these (kJ/mol)
N#Cc1ccc([C@@H](O)/C=C/C=O)cc1: 0.0
N#Cc1ccc([C@@H](O)/C=C\C=O)cc1: 4.4

### C18H28BrNOSSi

C[Si](C)(C)[C@@H](Br)c1cccc([C@@H](N)O[C@@]23CCC[C@@H]2CC3)c1S: 0.0
C[Si](C)(C)[C@@H](Br)c1cccc([C@@H](N)O[C@]23CCC[C@H]2CC3)c1S: 0.6
C[Si](C)(C)[C@@H](Br)c1cccc([C@@H](N)O[C@]23CCC[C@@H]2CC3)c1S: 87.5

### C13H26O

CO[C@@H]1CCCCC[C@@]1(C)C(C)(C)C: 0.0
CO[C@@H]1CCCCC[C@]1(C)C(C)(C)C: 10.4